# Isomers, computed (gas phase, 298.15 K, ±0.2 kcal/mol)

## C12H13NO

isomer: relative enthalpy (kcal/mol)
- C=C/C=C\C=N/c1ccc(OC)cc1: 5.1
- C=C/C=C/C=N\c1ccc(OC)cc1: 3.3
- C=C/C=C\C=N\c1ccc(OC)cc1: 2.0
- C=C/C=C/C=N/c1ccc(OC)cc1: 0.0

## C14H10F2

- Fc1ccc(/C=C\c2ccc(F)cc2)cc1: 2.8
- Fc1ccc(/C=C/c2ccc(F)cc2)cc1: 0.0

## C9H17NS

- C1C[C@H]2CCSC[C@H]2CCN1: 0.5
- C1C[C@H]2CCSC[C@@H]2CCN1: 0.0